Reaction enthalpies from bond strengths (computed, isolated molecules, 298.15 K, bond dissociation enthalpies in kcal/mol, machine-learned potential, ±0.6 kcal/mol)

CC(=O)OCNS(=O)(=O)COC(C)=O + ClCl → Cl + CC(=O)OCNS(=O)(=O)COC(=O)CCl; broken H-C in CC(=O)OCNS(=O)(=O)COC(C)=O 99.2, Cl-Cl in ClCl 57.8; formed H-Cl in Cl 103.0, C-Cl in CC(=O)OCNS(=O)(=O)COC(=O)CCl 77.0; ΔH 157.0 - 180.0 = -23.0 kcal/mol